**Isomers, computed (isolated molecules, 298.15 K)**

**C6H7NO5 (±0.01 eV)**

isomer                  enthalpy above the lowest of these (eV)
CC(=O)OCC(=O)O/N=C/C=O  0.000
CC(=O)OCC(=O)O/N=C\C=O  0.112

**C10H16N4O3S2 (±0.04 eV)**

isomer                                              enthalpy above the lowest of these (eV)
O=S(=O)(N[C@@H]1CCC[C@@H]2COCN[C@H]21)c1ncns1       0.000
O=S(=O)(N[C@@H]1C[C@@H]2CCOCSC[C@H]21)c1ncn[nH]1    1.258
C[C@@H](CO)[C@]1(/C=N/c2nnns2)C[C@H](S(C)(=O)=O)C1  2.236

**C10H14OS (±0.01 eV)**

isomer                    enthalpy above the lowest of these (eV)
C=C[C@@H](OC/C=C/C#CC)SC  0.000
C=C[C@@H](OC/C=C\C#CC)SC  0.009